# Calculated reaction energies (isolated molecules, 298.15 K, machine-learned potential, ±0.6 kcal/mol)

reaction	type	heat of reaction (kcal/mol)
CC(C)c1nn[nH]n1 + ClCl -> CC(CCl)c1nn[nH]n1 + Cl	chlorination of a saturated carbon	-28.1
CC(C)c1nn[nH]n1 + ClCl -> CC(C)(Cl)c1nn[nH]n1 + Cl	chlorination of a saturated carbon	-29.5
CC(C)c1nn[nH]n1 + C -> CC + CCc1nn[nH]n1	exchange of groups with methane	4.1
CC(C)c1nnc[nH]1 + ClCl -> CC(C)c1nnc(Cl)[nH]1 + Cl	chlorination of the aromatic ring	-26.4
CC(C)c1nnc[nH]1 + O[N+](=O)[O-] -> CC(C)c1nnc([N+](=O)[O-])[nH]1 + O	nitration of the aromatic ring with nitric acid	-23.6
CC(C)c1nnc[nH]1 + ClCl -> CC(CCl)c1nnc[nH]1 + Cl	chlorination of a saturated carbon	-29.7
CC(C)c1nnc[nH]1 + ClCl -> CC(C)(Cl)c1nnc[nH]1 + Cl	chlorination of a saturated carbon	-32.2
CC(C)c1nnc[nH]1 + C -> CC + CCc1nnc[nH]1	exchange of groups with methane	4.1
CC(C)c1nncs1 + ClCl -> CC(C)(Cl)c1nncs1 + Cl	chlorination of a saturated carbon	-30.3
CC(C)c1nncs1 + C -> CCC + Cc1nncs1	exchange of groups with methane	4.3
CC(C)c1nncs1 + ClCl -> CC(C)c1nnc(Cl)s1 + Cl	chlorination of the aromatic ring	-25.5
CC(C)c1nncs1 + O[N+](=O)[O-] -> CC(C)c1nnc([N+](=O)[O-])s1 + O	nitration of the aromatic ring with nitric acid	-20.6
CC(C)c1nncs1 + C -> CC + CCc1nncs1	exchange of groups with methane	4.4
CC(C)c1nncs1 + ClCl -> CC(CCl)c1nncs1 + Cl	chlorination of a saturated carbon	-27.7
CC(C)c1nnon1 + C -> CCC + Cc1nnon1	exchange of groups with methane	4.0
CC(C)c1nnon1 + C -> CC + CCc1nnon1	exchange of groups with methane	4.2
CC(C)c1nnon1 + ClCl -> CC(C)(Cl)c1nnon1 + Cl	chlorination of a saturated carbon	-28.4
CC(C)c1nnon1 + ClCl -> CC(CCl)c1nnon1 + Cl	chlorination of a saturated carbon	-27.2
CC(C)c1nnsc1S + C -> CC + CCc1nnsc1S	exchange of groups with methane	4.0
CC(C)c1nnsc1S + ClCl -> CC(CCl)c1nnsc1S + Cl	chlorination of a saturated carbon	-29.8
CC(C)c1nnsc1S + ClCl -> CC(C)(Cl)c1nnsc1S + Cl	chlorination of a saturated carbon	-30.6
CC(C)c1nsnc1F + C -> CC + CCc1nsnc1F	exchange of groups with methane	3.9
CC(C)c1nsnc1F + ClCl -> CC(CCl)c1nsnc1F + Cl	chlorination of a saturated carbon	-28.4
CC(C)c1nsnc1F + ClCl -> CC(C)(Cl)c1nsnc1F + Cl	chlorination of a saturated carbon	-29.9
CC(C)c1occc1N + ClCl -> CC(C)(Cl)c1occc1N + Cl	chlorination of a saturated carbon	-32.5
CC(C)c1occc1N + ClCl -> CC(CCl)c1occc1N + Cl	chlorination of a saturated carbon	-29.7
CC(C)c1occc1N + ClCl -> CC(C)c1occ(Cl)c1N + Cl	chlorination of the aromatic ring	-27.5
CC(C)c1occc1N + ClCl -> CC(C)c1oc(Cl)cc1N + Cl	chlorination of the aromatic ring	-27.2
CC(C)c1occc1N + O[N+](=O)[O-] -> CC(C)c1oc([N+](=O)[O-])cc1N + O	nitration of the aromatic ring with nitric acid	-27.5
CC(C)c1occc1N + C -> CCC + Cc1occc1N	exchange of groups with methane	3.8
CC(C)c1occc1N + O[N+](=O)[O-] -> CC(C)c1occ([N+](=O)[O-])c1N + O	nitration of the aromatic ring with nitric acid	-30.3
CC(C)c1scnc1S + O[N+](=O)[O-] -> CC(C)c1sc([N+](=O)[O-])nc1S + O	nitration of the aromatic ring with nitric acid	-23.9
CC(C)c1scnc1S + ClCl -> CC(C)(Cl)c1scnc1S + Cl	chlorination of a saturated carbon	-29.5
CC(C)c1scnc1S + ClCl -> CC(C)c1sc(Cl)nc1S + Cl	chlorination of the aromatic ring	-26.8
CC(C)c1scnc1S + ClCl -> CC(CCl)c1scnc1S + Cl	chlorination of a saturated carbon	-28.5